## Acidities of NNC1CCC2CCC21, computed (gas phase, 298.15 K, ±0.5 kcal/mol)

{"ion_formed": "N[N-]C1CCC2CCC21", "atom": "N", "deprotonation_enthalpy_kcal_per_mol": 389.4}
{"ion_formed": "[NH-]NC1CCC2CCC21", "atom": "N", "deprotonation_enthalpy_kcal_per_mol": 392.2}